Deprotonation enthalpies (calculated, isolated molecules, 298.15 K, machine-learned potential, ±0.02 eV):

**O=C(O)COC(=O)CBr**

ion formed: atom; deprotonation enthalpy (eV)
O=C([O-])COC(=O)CBr: O; 14.374
O=C(O)COC(=O)[CH-]Br: C; 14.729
O=C(O)[CH-]OC(=O)CBr: C; 15.517

**CC(=O)CCC(CN)C(N)=O**

CC(=O)[CH-]CC(CN)C(N)=O: C; 15.198
CC(=O)CCC(CN)C([NH-])=O: N; 15.340
[CH2-]C(=O)CCC(CN)C(N)=O: C; 15.450
CC(=O)CC[C-](CN)C(N)=O: C; 15.965

**C#CCOC(C)=S**

[C-]#CCOC(C)=S: C; 15.978

**N#CC(CC(F)(F)F)c1ccc(Cl)cc1**

N#C[C-](CC(F)(F)F)c1ccc(Cl)cc1: C; 14.623

**C=COB(O)c1nnc(Cc2nn[nH]n2)c(C#N)n1**

C=COB(O)c1nnc(Cc2nn[n-]n2)c(C#N)n1: N; 13.839
C=COB([O-])c1nnc(Cc2nn[nH]n2)c(C#N)n1: O; 14.653